Conformers, computed (isolated molecules, atoms numbered as in the SMILES, hydrogens last, from a machine-learned potential, ±0.1 kcal/mol)

**C=C[C@H](N/C=C/O)N(C)C**

{"conformer": "1", "shape": "C1-C2-C3-N4 -132°; C2-C3-N4-C5 168°; C3-N4-C5-C6 -131°; C5-C6-O7-H18 0°; C2-C3-N8-C9 -73°", "relative_energy_kcal_per_mol": 0.00}
{"conformer": "2", "shape": "C1-C2-C3-N4 -134°; C2-C3-N4-C5 63°; C3-N4-C5-C6 123°; C5-C6-O7-H18 1°; C2-C3-N8-C9 52°", "relative_energy_kcal_per_mol": 0.18}
{"conformer": "3", "shape": "C1-C2-C3-N4 -111°; C2-C3-N4-C5 -60°; C3-N4-C5-C6 128°; C5-C6-O7-H18 0°; C2-C3-N8-C9 -53°", "relative_energy_kcal_per_mol": 0.66}
{"conformer": "4", "shape": "C1-C2-C3-N4 28°; C2-C3-N4-C5 161°; C3-N4-C5-C6 21°; C5-C6-O7-H18 2°; C2-C3-N8-C9 -65°", "relative_energy_kcal_per_mol": 1.71}
{"conformer": "5", "shape": "C1-C2-C3-N4 28°; C2-C3-N4-C5 162°; C3-N4-C5-C6 21°; C5-C6-O7-H18 -151°; C2-C3-N8-C9 63°", "relative_energy_kcal_per_mol": 1.86}

**C=C[C@H](N/C=C\O)N(C)C**

{"conformer": "1", "shape": "C1-C2-C3-N4 -132°; C2-C3-N4-C5 151°; C3-N4-C5-C6 46°; C5-C6-O7-H18 2°; C2-C3-N8-C9 -71°; hydrogen bond O7-H···N8 1.74 Å", "relative_energy_kcal_per_mol": 0.00}
{"conformer": "2", "shape": "C1-C2-C3-N4 -111°; C2-C3-N4-C5 -47°; C3-N4-C5-C6 -38°; C5-C6-O7-H18 -7°; C2-C3-N8-C9 -177°; hydrogen bond O7-H···N8 1.75 Å", "relative_energy_kcal_per_mol": 0.69}
{"conformer": "3", "shape": "C1-C2-C3-N4 28°; C2-C3-N4-C5 154°; C3-N4-C5-C6 43°; C5-C6-O7-H18 2°; C2-C3-N8-C9 -67°; hydrogen bond O7-H···N8 1.73 Å", "relative_energy_kcal_per_mol": 1.64}
{"conformer": "4", "shape": "C1-C2-C3-N4 86°; C2-C3-N4-C5 -51°; C3-N4-C5-C6 -46°; C5-C6-O7-H18 4°; C2-C3-N8-C9 -178°; hydrogen bond O7-H···N8 1.75 Å", "relative_energy_kcal_per_mol": 3.19}

**CO[C@H]1C(=O)OC[C@@H]1c1ccc(N)cc1**

{"conformer": "1", "shape": "C1-O2-C3-C4 79°; C7-C8-C9-C10 122°; C11-C12-N13-H25 26°", "relative_energy_kcal_per_mol": 0.00}
{"conformer": "2", "shape": "C1-O2-C3-C4 72°; C7-C8-C9-C10 148°; C11-C12-N13-H25 -157°", "relative_energy_kcal_per_mol": 0.17}
{"conformer": "3", "shape": "C1-O2-C3-C4 78°; C7-C8-C9-C10 -133°; C11-C12-N13-H25 -156°", "relative_energy_kcal_per_mol": 0.60}
{"conformer": "4", "shape": "C1-O2-C3-C4 80°; C7-C8-C9-C10 175°; C11-C12-N13-H25 -26°", "relative_energy_kcal_per_mol": 0.68}

**Nc1cc(C(=O)OCC(F)F)c2nccnc2c1**

{"conformer": "1", "shape": "H19-N1-C2-C3 162°; C3-C4-C5-O6 -47°; C4-C5-O7-C8 176°; C5-O7-C8-C9 79°; O7-C8-C9-F10 61°", "relative_energy_kcal_per_mol": 0.00}
{"conformer": "2", "shape": "H19-N1-C2-C3 -162°; C3-C4-C5-O6 43°; C4-C5-O7-C8 -178°; C5-O7-C8-C9 176°; O7-C8-C9-F10 -174°", "relative_energy_kcal_per_mol": 0.01}
{"conformer": "3", "shape": "H19-N1-C2-C3 -162°; C3-C4-C5-O6 -60°; C4-C5-O7-C8 173°; C5-O7-C8-C9 -85°; O7-C8-C9-F10 174°", "relative_energy_kcal_per_mol": 0.08}
{"conformer": "4", "shape": "H19-N1-C2-C3 27°; C3-C4-C5-O6 132°; C4-C5-O7-C8 177°; C5-O7-C8-C9 -78°; O7-C8-C9-F10 -58°", "relative_energy_kcal_per_mol": 0.36}
{"conformer": "5", "shape": "H19-N1-C2-C3 -161°; C3-C4-C5-O6 -41°; C4-C5-O7-C8 179°; C5-O7-C8-C9 -177°; O7-C8-C9-F10 -173°", "relative_energy_kcal_per_mol": 0.60}

**CC(=O)/N=C/C=C/c1ccncc1**

{"conformer": "1", "shape": "C1-C2-N4-C5 -142°; N4-C5-C6-C7 -179°; C6-C7-C8-C9 175°", "relative_energy_kcal_per_mol": 0.00}
{"conformer": "2", "shape": "C1-C2-N4-C5 -140°; N4-C5-C6-C7 -179°; C6-C7-C8-C9 -172°", "relative_energy_kcal_per_mol": 0.01}
{"conformer": "3", "shape": "C1-C2-N4-C5 -140°; N4-C5-C6-C7 -3°; C6-C7-C8-C9 -4°", "relative_energy_kcal_per_mol": 2.41}

**CC(=O)/N=C/C=C\c1ccncc1**

{"conformer": "1", "shape": "C1-C2-N4-C5 138°; N4-C5-C6-C7 -174°; C6-C7-C8-C9 40°", "relative_energy_kcal_per_mol": 0.00}
{"conformer": "2", "shape": "C1-C2-N4-C5 -143°; N4-C5-C6-C7 -176°; C6-C7-C8-C9 -139°", "relative_energy_kcal_per_mol": 0.52}
{"conformer": "3", "shape": "C1-C2-N4-C5 -137°; N4-C5-C6-C7 27°; C6-C7-C8-C9 -139°", "relative_energy_kcal_per_mol": 4.35}